Isomers of C14H17NO2 (computed, isolated molecules, 298.15 K, ±0.3 kcal/mol):

{"isomer": "Nc1ccc([C@H]2C(=O)OC[C@@H]2C2CCC2)cc1", "delta_h_relative_to_the_lowest_isomer_listed_kcal_per_mol": 0.0}
{"isomer": "Nc1ccc([C@H]2C(=O)OC[C@H]2C2CCC2)cc1", "delta_h_relative_to_the_lowest_isomer_listed_kcal_per_mol": 0.6}